Bond strengths, calculated (isolated molecules, 298.15 K, from a machine-learned potential, ±0.02 eV)

CSCOc1cccc(C(F)(F)F)c1:

bond	radicals formed	bond dissociation enthalpy (eV)
C-O	[CH2]SC + [O]c1cccc(C(F)(F)F)c1	2.650
C-S	C[S] + [CH2]Oc1cccc(C(F)(F)F)c1	3.102
C-S	[CH3] + FC(F)(F)c1cccc(OC[S])c1	3.232
C-H	CS[CH]Oc1cccc(C(F)(F)F)c1 + [H]	4.113
C-H	[CH2]SCOc1cccc(C(F)(F)F)c1 + [H]	4.125
C-O	CSC[O] + FC(F)(F)c1c[c]ccc1	4.348
C-C	CSCOc1c[c]ccc1 + F[C](F)F	4.791
C-H	CSCOc1[c]ccc(C(F)(F)F)c1 + [H]	4.875
C-H	CSCOc1[c]c(C(F)(F)F)ccc1 + [H]	4.894
C-H	CSCOc1c[c]cc(C(F)(F)F)c1 + [H]	4.911
C-H	CSCOc1cc[c]c(C(F)(F)F)c1 + [H]	4.990
C-F	CSCOc1cccc([C](F)F)c1 + [F]	5.172

CSCOc1cccc(C)c1:

bond	radicals formed	bond dissociation enthalpy (eV)
C-O	[CH2]SC + Cc1cccc([O])c1	2.547
C-S	C[S] + [CH2]Oc1cccc(C)c1	3.081
C-S	[CH3] + Cc1cccc(OC[S])c1	3.215
C-H	[CH2]c1cccc(OCSC)c1 + [H]	3.880
C-H	CS[CH]Oc1cccc(C)c1 + [H]	4.035
C-H	[CH2]SCOc1cccc(C)c1 + [H]	4.116
C-O	CSC[O] + Cc1c[c]ccc1	4.312
C-C	CSCOc1c[c]ccc1 + [CH3]	4.470
C-H	CSCOc1[c]c(C)ccc1 + [H]	4.847
C-H	CSCOc1[c]ccc(C)c1 + [H]	4.873
C-H	CSCOc1c[c]cc(C)c1 + [H]	4.874
C-H	CSCOc1cc[c]c(C)c1 + [H]	4.922

CSCOc1cccc(C2CC2)c1:

bond	radicals formed	bond dissociation enthalpy (eV)
C-O	[CH2]SC + [O]c1cccc(C2CC2)c1	2.556
C-S	C[S] + [CH2]Oc1cccc(C2CC2)c1	3.077
C-S	[CH3] + [S]COc1cccc(C2CC2)c1	3.213
C-H	CS[CH]Oc1cccc(C2CC2)c1 + [H]	4.076
C-H	[CH2]SCOc1cccc(C2CC2)c1 + [H]	4.118
C-H	CSCOc1cccc([C]2CC2)c1 + [H]	4.229
C-O	CSC[O] + [c]1cccc(C2CC2)c1	4.313
C-H	CSCOc1cccc(C2[CH]C2)c1 + [H]	4.690
C-H	CSCOc1[c]c(C2CC2)ccc1 + [H]	4.861
C-H	CSCOc1[c]ccc(C2CC2)c1 + [H]	4.874
C-H	CSCOc1c[c]cc(C2CC2)c1 + [H]	4.874
C-C	CSCOc1c[c]ccc1 + [CH]1CC1	4.878
C-H	CSCOc1cc[c]c(C2CC2)c1 + [H]	4.905